Computed conformers (isolated molecules, atoms numbered as in the SMILES, hydrogens last, from a machine-learned potential, ±0.1 kcal/mol)

COCC/C(O)=C\F

| conformer | shape | energy above the lowest (kcal/mol) |
| --- | --- | --- |
| 1 | C1-O2-C3-C4 -177°; O2-C3-C4-C5 63°; C3-C4-C5-O6 -61°; C4-C5-O6-H16 26°; hydrogen bond O6-H···O2 1.90 Å | 0.00 |
| 2 | C1-O2-C3-C4 83°; O2-C3-C4-C5 61°; C3-C4-C5-O6 -57°; C4-C5-O6-H16 28°; hydrogen bond O6-H···O2 1.89 Å | 1.51 |
| 3 | C1-O2-C3-C4 180°; O2-C3-C4-C5 -180°; C3-C4-C5-O6 67°; C4-C5-O6-H16 -179° | 3.90 |
| 4 | C1-O2-C3-C4 -177°; O2-C3-C4-C5 64°; C3-C4-C5-O6 61°; C4-C5-O6-H16 -176° | 3.92 |
| 5 | C1-O2-C3-C4 69°; O2-C3-C4-C5 56°; C3-C4-C5-O6 65°; C4-C5-O6-H16 -171° | 4.24 |

17
COCC/C(O)=C\F conformer 1, 0.00 kcal/mol
C -2.206 0.105 -1.442
O -1.076 0.568 -0.733
C 0.068 -0.240 -0.970
C 1.205 0.279 -0.109
C 0.912 0.175 1.353
O -0.164 0.866 1.835
C 1.653 -0.516 2.216
F 2.770 -1.159 1.804
H -2.482 -0.903 -1.123
H -2.008 0.096 -2.517
H -3.023 0.788 -1.233
H 0.336 -0.189 -2.030
H -0.159 -1.282 -0.721
H 2.108 -0.284 -0.334
H 1.385 1.326 -0.365
H -0.780 0.970 1.098
H 1.461 -0.600 3.272

17
COCC/C(O)=C\F conformer 2, 1.51 kcal/mol
C -0.542 1.125 -2.110
O 0.547 0.561 -1.403
C 0.621 1.009 -0.052
C -0.294 0.212 0.872
C 0.068 -1.238 0.905
O 0.085 -1.911 -0.285
C 0.340 -1.917 2.017
F 0.263 -1.317 3.226
H -0.442 2.211 -2.160
H -0.517 0.714 -3.115
H -1.500 0.875 -1.648
H 0.376 2.074 -0.006
H 1.659 0.880 0.250
H -1.331 0.317 0.544
H -0.227 0.623 1.878
H 0.289 -1.258 -0.971
H 0.603 -2.961 2.058

17
COCC/C(O)=C\F conformer 3, 3.90 kcal/mol
C -2.218 0.198 -2.031
O -1.180 0.838 -1.326
C -0.473 -0.071 -0.514
C 0.622 0.702 0.199
C 1.433 -0.181 1.080
O 2.166 -1.105 0.380
C 1.460 -0.120 2.409
F 0.723 0.793 3.075
H -2.924 -0.281 -1.345
H -1.823 -0.562 -2.712
H -2.738 0.958 -2.605
H -0.042 -0.872 -1.123
H -1.149 -0.530 0.218
H 1.274 1.157 -0.547
H 0.175 1.496 0.792
H 2.653 -1.662 0.992
H 2.043 -0.756 3.058

17
COCC/C(O)=C\F conformer 4, 3.92 kcal/mol
C -1.311 -1.470 -1.726
O -1.025 -0.523 -0.725
C 0.061 0.297 -1.088
C 0.361 1.236 0.065
C 0.810 0.505 1.282
O 1.958 -0.215 1.073
C 0.195 0.525 2.461
F -0.938 1.232 2.643
H -0.453 -2.124 -1.906
H -2.150 -2.067 -1.380
H -1.581 -0.982 -2.668
H -0.188 0.878 -1.984
H 0.939 -0.318 -1.315
H -0.523 1.822 0.302
H 1.155 1.919 -0.245
H 2.170 -0.716 1.863
H 0.522 0.002 3.347

COCC/C(O)=C\O

| conformer | shape | energy above the lowest (kcal/mol) |
| --- | --- | --- |
| 1 | C1-O2-C3-C4 -174°; O2-C3-C4-C5 71°; C3-C4-C5-O6 100°; C4-C5-O6-H16 -176°; C5-C7-O8-H18 34°; hydrogen bond O8-H···O2 1.87 Å | 0.00 |
| 2 | C1-O2-C3-C4 -177°; O2-C3-C4-C5 62°; C3-C4-C5-O6 -65°; C4-C5-O6-H16 30°; C5-C7-O8-H18 152°; hydrogen bond O6-H···O2 1.93 Å | 0.68 |
| 3 | C1-O2-C3-C4 -65°; O2-C3-C4-C5 -64°; C3-C4-C5-O6 -167°; C4-C5-O6-H16 -175°; C5-C7-O8-H18 17°; hydrogen bond O8-H···O2 1.74 Å | 1.98 |
| 4 | C1-O2-C3-C4 176°; O2-C3-C4-C5 -62°; C3-C4-C5-O6 68°; C4-C5-O6-H16 -35°; C5-C7-O8-H18 -3°; hydrogen bond O6-H···O2 1.95 Å | 2.07 |
| 5 | C1-O2-C3-C4 -78°; O2-C3-C4-C5 -61°; C3-C4-C5-O6 58°; C4-C5-O6-H16 -32°; C5-C7-O8-H18 159°; hydrogen bond O6-H···O2 1.92 Å | 2.10 |

18
COCC/C(O)=C\O conformer 1, 0.00 kcal/mol
C 0.822 1.741 -1.698
O 0.602 1.094 -0.463
C 1.075 -0.244 -0.464
C 0.654 -0.885 0.844
C -0.816 -1.140 0.934
O -1.136 -2.455 0.664
C -1.734 -0.213 1.222
O -1.454 1.111 1.429
H 1.888 1.760 -1.940
H 0.456 2.759 -1.602
H 0.284 1.235 -2.504
H 2.165 -0.242 -0.567
H 0.647 -0.787 -1.314
H 0.969 -0.232 1.660
H 1.169 -1.838 0.957
H -2.091 -2.548 0.667
H -2.783 -0.460 1.330
H -0.716 1.344 0.846

18
COCC/C(O)=C\O conformer 2, 0.68 kcal/mol
C -0.785 -2.499 -1.131
O 0.101 -1.528 -0.618
C -0.425 -0.889 0.536
C 0.545 0.192 0.972
C 0.734 1.250 -0.067
O 1.323 0.872 -1.248
C 0.390 2.527 0.094
O -0.209 2.960 1.261
H -0.972 -3.282 -0.391
H -1.738 -2.046 -1.416
H -0.318 -2.938 -2.007
H -0.563 -1.629 1.331
H -1.401 -0.452 0.299
H 1.509 -0.272 1.193
H 0.171 0.654 1.883
H 1.087 -0.054 -1.389
H 0.537 3.252 -0.695
H 0.014 3.882 1.391

18
COCC/C(O)=C\O conformer 3, 1.98 kcal/mol
C -1.296 0.404 -1.872
O -1.535 -0.075 -0.561
C -1.032 0.778 0.461
C 0.479 0.910 0.490
C 1.275 -0.321 0.791
O 2.581 0.056 1.069
C 0.920 -1.611 0.822
O -0.286 -2.177 0.543
H -1.643 1.435 -1.970
H -1.860 -0.233 -2.546
H -0.238 0.354 -2.134
H -1.475 1.771 0.341
H -1.394 0.350 1.394
H 0.843 1.354 -0.440
H 0.721 1.638 1.270
H 3.113 -0.734 1.189
H 1.658 -2.351 1.110
H -0.833 -1.548 0.044

18
COCC/C(O)=C\O conformer 4, 2.07 kcal/mol
C -1.391 2.419 0.109
O -0.940 1.159 0.558
C -0.916 0.203 -0.489
C -0.334 -1.089 0.059
C 1.079 -0.927 0.528
O 1.256 -0.140 1.645
C 2.158 -1.503 -0.007
O 2.186 -2.389 -1.054
H -0.727 2.820 -0.662
H -1.396 3.087 0.964
H -2.403 2.345 -0.299
H -0.299 0.577 -1.314
H -1.933 0.043 -0.862
H -0.411 -1.846 -0.724
H -0.954 -1.428 0.892
H 0.598 0.564 1.595
H 3.140 -1.312 0.394
H 1.289 -2.585 -1.332

COCC/C(O)=C/[S@@](C)=O

| conformer | shape | energy above the lowest (kcal/mol) |
| --- | --- | --- |
| 1 | C1-O2-C3-C4 -177°; O2-C3-C4-C5 65°; C3-C4-C5-O6 60°; C4-C5-O6-H18 171°; C5-C7-S8-C9 -94°; hydrogen bond O6-H···O10 1.68 Å | 0.00 |
| 2 | C1-O2-C3-C4 -180°; O2-C3-C4-C5 178°; C3-C4-C5-O6 -65°; C4-C5-O6-H18 170°; C5-C7-S8-C9 -95°; hydrogen bond O6-H···O10 1.68 Å | 0.63 |
| 3 | C1-O2-C3-C4 178°; O2-C3-C4-C5 180°; C3-C4-C5-O6 60°; C4-C5-O6-H18 172°; C5-C7-S8-C9 -98°; hydrogen bond O6-H···O10 1.68 Å | 0.76 |

COCC/C(O)=C\c1ccncc1

| conformer | shape | energy above the lowest (kcal/mol) |
| --- | --- | --- |
| 1 | C1-O2-C3-C4 -176°; O2-C3-C4-C5 68°; C3-C4-C5-O6 -47°; C4-C5-O6-H21 8°; C5-C7-C8-C9 -143°; hydrogen bond O6-H···O2 1.83 Å | 0.00 |
| 2 | C1-O2-C3-C4 177°; O2-C3-C4-C5 -66°; C3-C4-C5-O6 61°; C4-C5-O6-H21 -19°; C5-C7-C8-C9 -137°; hydrogen bond O6-H···O2 1.90 Å | 0.42 |
| 3 | C1-O2-C3-C4 81°; O2-C3-C4-C5 65°; C3-C4-C5-O6 -45°; C4-C5-O6-H21 11°; C5-C7-C8-C9 -144°; hydrogen bond O6-H···O2 1.82 Å | 1.45 |
| 4 | C1-O2-C3-C4 178°; O2-C3-C4-C5 -66°; C3-C4-C5-O6 -67°; C4-C5-O6-H21 178°; C5-C7-C8-C9 -41° | 1.50 |

COc1ccc(/C=C(\O)CB(O)O)cc1

| conformer | shape | energy above the lowest (kcal/mol) |
| --- | --- | --- |
| 1 | C1-O2-C3-C4 -1°; C5-C6-C7-C8 -48°; C7-C8-O9-H22 -5°; C7-C8-C10-B11 -123°; C8-C10-B11-O12 152° | 0.00 |
| 2 | C1-O2-C3-C4 -1°; C5-C6-C7-C8 132°; C7-C8-O9-H22 -3°; C7-C8-C10-B11 118°; C8-C10-B11-O12 -151° | 2.69 |
| 3 | C1-O2-C3-C4 0°; C5-C6-C7-C8 -134°; C7-C8-O9-H22 6°; C7-C8-C10-B11 96°; C8-C10-B11-O12 151° | 3.84 |
| 4 | C1-O2-C3-C4 0°; C5-C6-C7-C8 -2°; C7-C8-O9-H22 -162°; C7-C8-C10-B11 125°; C8-C10-B11-O12 -129°; hydrogen bond O9-H···O13 2.00 Å | 5.76 |
| 5 | C1-O2-C3-C4 180°; C5-C6-C7-C8 -136°; C7-C8-O9-H22 6°; C7-C8-C10-B11 -117°; C8-C10-B11-O12 43° | 6.41 |

COc1ccc(/C=C(/O)CC=O)cc1

| conformer | shape | energy above the lowest (kcal/mol) |
| --- | --- | --- |
| 1 | C1-O2-C3-C4 180°; C5-C6-C7-C8 -143°; C7-C8-O9-H21 5°; C7-C8-C10-C11 -104°; C8-C10-C11-O12 126° | 0.00 |
| 2 | C1-O2-C3-C4 1°; C5-C6-C7-C8 137°; C7-C8-O9-H21 145°; C7-C8-C10-C11 -137°; C8-C10-C11-O12 -15°; hydrogen bond O9-H···O12 1.90 Å | 0.12 |
| 3 | C1-O2-C3-C4 180°; C5-C6-C7-C8 127°; C7-C8-O9-H21 -146°; C7-C8-C10-C11 133°; C8-C10-C11-O12 20°; hydrogen bond O9-H···O12 1.97 Å | 0.69 |
| 4 | C1-O2-C3-C4 1°; C5-C6-C7-C8 -48°; C7-C8-O9-H21 -8°; C7-C8-C10-C11 104°; C8-C10-C11-O12 -16° | 0.70 |
| 5 | C1-O2-C3-C4 0°; C5-C6-C7-C8 134°; C7-C8-O9-H21 -8°; C7-C8-C10-C11 104°; C8-C10-C11-O12 -16° | 0.85 |